Geometry and vibrations (calculated, isolated molecules, Å, at the energy minimum)

CC(C)c1ccccc1N(C)C/N=C(\[C@H]1CCOC1)C(C)(C)C, C20H32N2O:

Frequencies (harmonic, cm-1): 17, 25, 31, 50, 71, 79, 82, 99, 105, 126, 161, 173, 191, 209, 222, 234, 247, 254, 259, 265, 282, 289, 292, 300, 306, 321, 326, 352, 355, 382, 400, 415, 448, 484, 526, 544, 553, 572, 591, 599, 635, 704, 716, 731, 764, 770, 789, 802, 829, 878, 887, 913, 936, 937, 948, 954, 956, 956, 961, 964, 972, 975, 991, 997, 999, 1039, 1045, 1046, 1056, 1089, 1100, 1103, 1112, 1123, 1141, 1144, 1152, 1157, 1176, 1184, 1212, 1217, 1229, 1235, 1243, 1262, 1269, 1283, 1296, 1306, 1312, 1320, 1323, 1360, 1362, 1371, 1392, 1394, 1398, 1399, 1402, 1402, 1411, 1420, 1428, 1451, 1479, 1482, 1484, 1485, 1490, 1491, 1492, 1497, 1505, 1507, 1509, 1512, 1512, 1521, 1522, 1529, 1532, 1533, 1624, 1648, 1707, 2982, 2993, 3013, 3026, 3027, 3029, 3030, 3036, 3053, 3067, 3071, 3078, 3093, 3100, 3102, 3103, 3104, 3107, 3108, 3110, 3111, 3111, 3116, 3119, 3123, 3125, 3128, 3134, 3168, 3182, 3198, 3210
Zero-point energy: 1289 kJ/mol
Entropy at 298.15 K (vibrations below 60 cm^-1 counted as 60): 681.6 J/(mol K)
Rotational constants (GHz): 0.361, 0.177, 0.143

55
CC(C)c1ccccc1N(C)C/N=C(\[C@H]1CCOC1)C(C)(C)C C20H32N2O
C -1.838 2.456 -2.947
C 1.110 3.088 -2.249
H -2.540 -1.296 1.778
H -2.946 -0.529 3.322
H -2.355 0.440 1.957
H 0.986 2.985 -1.170
H -0.970 -2.890 2.988
H 2.323 0.789 1.116
C 3.485 -2.164 1.227
H -1.243 -2.256 -0.798
C -1.205 0.323 -2.029
C 0.169 -0.672 1.831
H 2.167 3.254 -2.460
H -1.564 3.393 -3.415
H 0.429 1.149 -5.039
C -3.179 2.193 -2.697
H 0.283 -2.635 -1.611
H 1.810 2.216 -4.752
H -0.565 1.372 3.501
C -0.835 1.537 -2.636
H 3.333 0.267 2.473
H 1.945 -3.189 2.399
C -0.497 0.396 3.982
H -2.837 -0.867 -1.306
H -1.502 -2.119 4.485
C -0.759 -2.080 3.688
C 0.763 2.036 -4.503
H 4.160 -2.255 2.087
C -0.610 -2.011 -1.659
C 0.564 -0.271 -0.505
H 0.894 0.764 -0.602
N -0.191 -0.621 -1.696
C -2.256 -0.510 2.477
C -2.554 0.061 -1.782
H 3.835 -2.816 0.431
C 2.041 -2.409 1.646
H 0.216 -2.263 4.139
O 3.496 -0.834 0.736
C 1.608 -1.025 2.184
H 1.438 -2.692 0.784
H 1.451 -0.904 -0.474
H -1.208 0.375 4.809
H -4.575 0.757 -1.917
C 2.708 -0.079 1.644
C -3.537 0.982 -2.119
H -3.934 2.921 -2.958
H 0.182 2.886 -4.862
N -0.275 -0.359 0.680
H 0.562 3.979 -2.557
H 0.503 0.288 4.402
C -0.834 -0.719 2.985
H 1.691 -1.040 3.268
H 1.208 0.996 -2.707
C 0.602 1.853 -2.994
H -1.150 -2.252 -2.572

CC(C)c1ccccc1N(C)CS, C11H17NS:

Frequencies (harmonic, cm-1): 43, 66, 85, 109, 162, 164, 209, 232, 246, 255, 265, 274, 302, 336, 357, 402, 460, 518, 546, 548, 583, 593, 659, 713, 768, 781, 784, 797, 882, 912, 938, 959, 962, 974, 996, 1040, 1056, 1090, 1101, 1138, 1145, 1153, 1178, 1186, 1208, 1228, 1258, 1306, 1314, 1323, 1362, 1370, 1395, 1403, 1422, 1452, 1472, 1484, 1491, 1493, 1498, 1509, 1512, 1530, 1534, 1625, 1647, 2699, 3001, 3029, 3033, 3078, 3078, 3083, 3103, 3106, 3112, 3118, 3135, 3156, 3172, 3186, 3201, 3211
Zero-point energy: 678 kJ/mol
Entropy at 298.15 K (vibrations below 60 cm^-1 counted as 60): 486.4 J/(mol K)
Rotational constants (GHz): 0.861, 0.564, 0.451

30
CC(C)c1ccccc1N(C)CS C11H17NS
C 0.499 -1.955 -1.843
H -3.332 1.347 1.001
C 2.665 0.647 0.982
H -2.148 2.661 0.973
C -2.279 1.588 1.147
C 2.020 -0.430 0.388
H -0.180 -2.683 1.477
H 1.565 -2.183 -1.829
C 0.560 1.795 1.115
C -1.812 0.983 -1.137
S -1.401 2.645 -1.820
H -0.006 2.674 1.386
H 3.731 0.611 1.156
H 1.265 -3.115 0.564
H -2.009 1.357 2.175
H -0.073 2.484 -1.774
H -1.316 0.244 -1.758
H -0.021 -2.814 -2.268
H -2.888 0.893 -1.276
H -0.304 -3.747 0.071
C 1.927 1.762 1.357
H 2.411 2.607 1.825
C 0.205 -2.873 0.476
C 0.644 -0.429 0.152
N -1.492 0.760 0.250
H -1.083 -1.477 -0.475
C -0.090 0.715 0.511
H 2.597 -1.304 0.115
C -0.011 -1.662 -0.432
H 0.355 -1.103 -2.509

CC(C)c1ccccc1NC(=O)N(C)c1cnc[nH]1, C14H18N4O:

Frequencies (harmonic, cm-1): 30, 38, 58, 73, 75, 101, 109, 152, 169, 184, 207, 236, 246, 267, 273, 298, 323, 351, 367, 412, 415, 464, 490, 521, 554, 566, 605, 626, 632, 672, 716, 722, 748, 760, 767, 784, 795, 817, 873, 899, 922, 930, 934, 960, 975, 977, 997, 1034, 1054, 1090, 1099, 1115, 1141, 1142, 1153, 1176, 1177, 1186, 1198, 1230, 1262, 1274, 1300, 1309, 1321, 1344, 1369, 1389, 1392, 1400, 1419, 1464, 1471, 1480, 1493, 1498, 1508, 1515, 1516, 1518, 1529, 1536, 1546, 1630, 1637, 1655, 1730, 3027, 3031, 3034, 3079, 3102, 3112, 3114, 3117, 3136, 3153, 3173, 3178, 3194, 3209, 3265, 3269, 3605, 3633
Zero-point energy: 812 kJ/mol
Entropy at 298.15 K (vibrations below 60 cm^-1 counted as 60): 570.0 J/(mol K)
Rotational constants (GHz): 0.762, 0.203, 0.189

37
CC(C)c1ccccc1NC(=O)N(C)c1cnc[nH]1 C14H18N4O
C -1.280 -1.197 -1.324
N 3.231 -0.769 4.499
N 2.038 0.012 1.170
H -0.056 3.317 -0.921
C -0.807 2.605 -1.239
C -0.569 1.244 -1.062
H -0.581 -1.421 -3.371
H 1.470 1.410 -0.815
N 1.311 -0.646 3.401
C -1.314 -1.865 -2.699
C -1.995 3.046 -1.803
H 1.385 -1.185 5.467
H -1.098 -2.929 -2.607
C 1.933 -0.904 4.585
C 3.475 -0.395 3.195
C 3.210 0.201 0.335
H -2.169 4.104 -1.940
H -2.071 -2.908 -0.266
C 2.290 -0.316 2.507
H -3.472 0.047 -2.283
C -2.717 0.762 -1.986
H -2.245 -1.376 0.604
C -2.287 -1.845 -0.376
H -3.302 -1.750 -0.765
C 0.762 0.288 0.735
H -0.284 -1.347 -0.909
H 4.473 -0.201 2.844
H 3.977 -0.497 0.660
C -1.518 0.291 -1.445
H 2.966 -0.028 -0.698
H 3.611 1.215 0.408
H -3.896 2.444 -2.599
H 0.332 -0.632 3.161
H -2.297 -1.762 -3.159
N 0.689 0.849 -0.523
O -0.237 0.021 1.387
C -2.960 2.116 -2.170

CC(C)c1ccccc1NC/C=N/c1ccncc1, C16H19N3:

Frequencies (harmonic, cm-1): 23, 25, 36, 77, 93, 109, 116, 135, 165, 205, 243, 251, 258, 286, 300, 318, 349, 390, 404, 435, 456, 490, 520, 535, 560, 580, 589, 621, 674, 686, 750, 754, 760, 763, 823, 855, 858, 871, 888, 907, 918, 939, 947, 974, 977, 982, 984, 1003, 1007, 1061, 1063, 1081, 1093, 1101, 1103, 1144, 1173, 1180, 1197, 1228, 1232, 1252, 1254, 1267, 1293, 1320, 1341, 1350, 1354, 1379, 1385, 1397, 1407, 1423, 1444, 1487, 1490, 1491, 1500, 1510, 1512, 1521, 1526, 1556, 1608, 1633, 1639, 1655, 1718, 2955, 3014, 3014, 3029, 3036, 3054, 3105, 3108, 3110, 3119, 3173, 3178, 3180, 3191, 3198, 3200, 3209, 3210, 3599
Zero-point energy: 843 kJ/mol
Entropy at 298.15 K (vibrations below 60 cm^-1 counted as 60): 561.0 J/(mol K)
Rotational constants (GHz): 0.824, 0.159, 0.141

38
CC(C)c1ccccc1NC/C=N/c1ccncc1 C16H19N3
C -0.180 -2.008 0.646
H -3.654 -0.925 3.884
H -1.205 -2.328 0.403
H 0.158 -2.667 1.452
C -1.130 -0.055 1.782
H 3.683 -0.539 -1.744
H -0.876 1.267 -0.881
H -1.126 4.203 1.424
H -1.748 2.753 -0.522
N 3.415 -2.168 -4.689
H -1.891 -1.931 2.514
N 1.220 -1.325 -1.195
H 0.667 1.773 1.063
C -0.198 3.645 1.549
N -0.116 -0.626 1.024
H -3.908 1.546 3.971
H -2.372 2.965 2.681
C -1.998 -0.856 2.530
C 3.233 -1.141 -2.520
C -2.995 -0.284 3.314
H 0.758 -3.316 -0.871
C -1.258 1.351 1.836
H 4.932 -1.082 -3.825
C 1.396 -2.389 -3.399
C -0.776 2.263 -0.450
H 0.384 -2.764 -3.338
C 3.922 -1.444 -3.685
C -2.264 1.891 2.629
C 0.659 -2.272 -0.562
C 1.943 -1.639 -2.362
C -3.137 1.092 3.365
H 1.764 -3.194 -5.353
C -0.330 2.223 1.017
H 0.277 -0.055 0.294
H -0.064 2.824 -1.055
H 0.577 4.175 0.995
H 0.067 3.655 2.606
C 2.170 -2.619 -4.531

CC(C)c1ccccc1NC/C=N\c1ccncc1, C16H19N3:

Frequencies (harmonic, cm-1): 11, 27, 35, 61, 70, 90, 120, 159, 196, 228, 237, 256, 282, 295, 311, 341, 367, 386, 410, 454, 473, 492, 505, 514, 551, 573, 593, 621, 673, 686, 733, 754, 760, 762, 799, 814, 848, 860, 867, 872, 913, 936, 950, 975, 979, 986, 1002, 1006, 1030, 1064, 1080, 1088, 1092, 1100, 1104, 1138, 1153, 1179, 1186, 1223, 1230, 1246, 1255, 1267, 1290, 1323, 1328, 1339, 1355, 1362, 1393, 1403, 1410, 1421, 1444, 1472, 1481, 1493, 1496, 1502, 1514, 1522, 1523, 1552, 1603, 1635, 1636, 1655, 1718, 2982, 3014, 3032, 3037, 3076, 3105, 3111, 3119, 3120, 3124, 3171, 3174, 3183, 3196, 3199, 3202, 3205, 3212, 3624
Zero-point energy: 843 kJ/mol
Entropy at 298.15 K (vibrations below 60 cm^-1 counted as 60): 560.6 J/(mol K)
Rotational constants (GHz): 0.805, 0.177, 0.161

38
CC(C)c1ccccc1NC/C=N\c1ccncc1 C16H19N3
N -1.161 -0.513 -3.080
H -1.472 -0.657 -0.176
C -1.730 -4.100 -2.481
H -0.582 1.288 -2.371
H 2.359 3.981 1.251
H 0.772 -1.924 -4.316
H 1.797 0.844 -0.065
C 0.312 1.296 1.981
H 0.476 -1.275 -1.078
C -1.211 -0.120 0.724
H -2.427 -4.754 -1.973
C -0.574 1.226 3.050
C -1.910 -2.725 -2.426
H 3.004 2.923 3.454
C -0.018 0.603 0.795
N 0.837 0.677 -0.310
H 1.121 3.228 0.233
H 1.606 -0.264 -1.971
H -3.003 -0.721 1.728
H -2.747 -2.294 -1.896
C -0.423 0.212 -2.342
H 1.336 3.105 3.972
C 1.424 3.419 1.261
N -0.735 -4.703 -3.138
C 1.582 2.118 2.054
C -2.083 -0.158 1.808
H 0.659 4.040 1.729
H 2.121 1.526 4.079
H 0.925 -4.400 -4.310
C 2.033 2.429 3.476
H -0.332 1.741 3.968
C 0.126 -3.904 -3.773
C -0.988 -1.907 -3.076
H -2.436 0.485 3.826
C -1.769 0.513 2.977
C 0.049 -2.518 -3.775
H 2.391 1.535 1.598
C 0.672 -0.250 -1.407

CC(C)c1ccccc1SC[C@H]1C[C@](C)(Br)[C@@H]1C=O, C16H21BrOS:

Frequencies (harmonic, cm-1): 13, 27, 42, 54, 63, 67, 90, 114, 134, 165, 188, 196, 232, 235, 254, 262, 272, 292, 299, 310, 320, 351, 376, 410, 430, 459, 474, 488, 496, 535, 552, 583, 636, 685, 747, 752, 764, 774, 813, 847, 867, 879, 915, 930, 937, 963, 978, 993, 998, 1003, 1032, 1054, 1074, 1081, 1093, 1102, 1124, 1134, 1154, 1154, 1175, 1179, 1182, 1188, 1211, 1236, 1244, 1261, 1281, 1298, 1301, 1306, 1324, 1352, 1380, 1400, 1403, 1417, 1421, 1424, 1473, 1476, 1483, 1488, 1489, 1496, 1496, 1505, 1514, 1517, 1611, 1638, 1766, 2946, 3026, 3034, 3035, 3044, 3046, 3058, 3059, 3074, 3098, 3103, 3110, 3111, 3114, 3120, 3132, 3136, 3180, 3189, 3200, 3209
Zero-point energy: 875 kJ/mol
Entropy at 298.15 K (vibrations below 60 cm^-1 counted as 60): 620.0 J/(mol K)
Rotational constants (GHz): 0.422, 0.176, 0.175

40
CC(C)c1ccccc1SC[C@H]1C[C@](C)(Br)[C@@H]1C=O C16H21BrOS
S 0.850 0.854 -1.758
C -0.859 0.439 -1.516
H -0.802 -1.216 -2.885
O 1.031 0.819 2.456
H -2.175 3.878 -1.143
H 3.241 -2.620 -0.413
H 3.226 -1.868 3.257
H 3.630 -3.418 2.502
H 1.376 -1.371 -2.569
C -2.991 0.850 -0.495
H 1.859 -3.735 -0.257
H -0.317 -0.355 1.530
H -2.802 3.092 1.224
C -1.776 2.753 1.372
C 1.641 -0.777 -1.694
C 2.170 -2.265 1.430
C -1.650 1.215 -0.650
H 4.233 -1.904 1.802
H -0.602 3.448 -1.817
C -1.415 -0.643 -2.203
Br 0.663 -3.144 2.341
C 0.737 -0.069 1.692
C -1.089 2.433 0.050
H 2.655 -0.254 0.808
H -4.577 -0.496 -1.011
H 2.705 -0.545 -1.765
C 3.388 -2.374 2.307
H -1.786 1.890 2.037
H 0.290 -1.799 -0.371
C -3.538 -0.238 -1.161
H -3.618 1.425 0.171
H -0.696 4.514 -0.412
C 2.223 -2.736 -0.035
C -2.746 -0.990 -2.022
H -3.160 -1.834 -2.554
H -0.038 2.228 0.265
C -1.140 3.641 -0.890
C 1.344 -1.521 -0.415
H -1.237 3.554 1.876
C 1.752 -0.859 0.916